Conformers (computed, isolated molecules, atoms numbered as in the SMILES, hydrogens last, from a machine-learned potential, ±0.1 kcal/mol):

**C#C[C@H](/C=C/CO)OC=C**

conformer: shape, energy above the lowest (kcal/mol)
1: C2-C3-C4-C5 4°; C4-C5-C6-O7 120°; C5-C6-O7-H17 -55°; C2-C3-O8-C9 -74°; C3-O8-C9-C10 4°, 0.00
2: C2-C3-C4-C5 -125°; C4-C5-C6-O7 -5°; C5-C6-O7-H17 -64°; C2-C3-O8-C9 -73°; C3-O8-C9-C10 3°, 0.39
3: C2-C3-C4-C5 1°; C4-C5-C6-O7 5°; C5-C6-O7-H17 64°; C2-C3-O8-C9 63°; C3-O8-C9-C10 169°, 1.12
4: C2-C3-C4-C5 6°; C4-C5-C6-O7 -124°; C5-C6-O7-H17 -172°; C2-C3-O8-C9 -74°; C3-O8-C9-C10 4°, 1.22
5: C2-C3-C4-C5 -115°; C4-C5-C6-O7 2°; C5-C6-O7-H17 -178°; C2-C3-O8-C9 -155°; C3-O8-C9-C10 -9°, 1.73

**C#C[C@H](/C=C\CO)OC=C**

1: C2-C3-C4-C5 79°; C4-C5-C6-O7 -6°; C5-C6-O7-H17 -64°; C2-C3-O8-C9 -74°; C3-O8-C9-C10 3°, 0.00
2: C2-C3-C4-C5 -74°; C4-C5-C6-O7 -93°; C5-C6-O7-H17 64°; C2-C3-O8-C9 -72°; C3-O8-C9-C10 3°, 0.41
3: C2-C3-C4-C5 163°; C4-C5-C6-O7 4°; C5-C6-O7-H17 55°; C2-C3-O8-C9 -69°; C3-O8-C9-C10 -1°, 0.41
4: C2-C3-C4-C5 -76°; C4-C5-C6-O7 -92°; C5-C6-O7-H17 64°; C2-C3-O8-C9 -64°; C3-O8-C9-C10 162°, 1.55
5: C2-C3-C4-C5 104°; C4-C5-C6-O7 119°; C5-C6-O7-H17 169°; C2-C3-O8-C9 -162°; C3-O8-C9-C10 -3°, 1.63

**COC(=O)N1CCN(C(C)=O)CC1**

1: C1-O2-C3-O4 2°; O2-C3-N5-C6 -10°; C7-N8-C9-C10 177°, 0.00
2: C1-O2-C3-O4 1°; O2-C3-N5-C6 -171°; C7-N8-C9-C10 0°, 0.10
3: C1-O2-C3-O4 -1°; O2-C3-N5-C6 172°; C7-N8-C9-C10 176°, 0.25
4: C1-O2-C3-O4 0°; O2-C3-N5-C6 6°; C7-N8-C9-C10 -8°, 0.38
5: C1-O2-C3-O4 1°; O2-C3-N5-C6 -171°; C7-N8-C9-C10 177°, 0.39

**COC(=O)N1CCC(C#N)CC1**

1: C1-O2-C3-O4 2°; O2-C3-N5-C6 -171°, 0.00
2: C1-O2-C3-O4 -1°; O2-C3-N5-C6 173°, 0.04
3: C1-O2-C3-O4 1°; O2-C3-N5-C6 -2°, 4.55
4: C1-O2-C3-O4 2°; O2-C3-N5-C6 -175°, 4.68

**NC(=O)[C@@H]1C=C[C@H](OC(F)(F)F)C=C1**

1: H15-N1-C2-O3 9°; N1-C2-C4-C5 88°; C6-C7-O8-C9 104°; C7-O8-C9-F10 -57°, 0.00
2: H15-N1-C2-O3 -170°; N1-C2-C4-C5 40°; C6-C7-O8-C9 -76°; C7-O8-C9-F10 -70°, 1.22
3: H15-N1-C2-O3 168°; N1-C2-C4-C5 -69°; C6-C7-O8-C9 130°; C7-O8-C9-F10 58°, 2.93
4: H15-N1-C2-O3 -4°; N1-C2-C4-C5 -168°; C6-C7-O8-C9 -53°; C7-O8-C9-F10 -48°, 5.06

**NC(=O)[C@@H]1C=C[C@@H](OC(F)(F)F)C=C1**

1: H15-N1-C2-O3 -6°; N1-C2-C4-C5 25°; C6-C7-O8-C9 -119°; C7-O8-C9-F10 60°, 0.00
2: H15-N1-C2-O3 -1°; N1-C2-C4-C5 -135°; C6-C7-O8-C9 -114°; C7-O8-C9-F10 59°, 1.85
3: H15-N1-C2-O3 -173°; N1-C2-C4-C5 24°; C6-C7-O8-C9 80°; C7-O8-C9-F10 -165°, 1.97
4: H15-N1-C2-O3 -2°; N1-C2-C4-C5 -148°; C6-C7-O8-C9 51°; C7-O8-C9-F10 46°, 3.64